Reaction thermochemistry, computed (isolated molecules, 298.15 K, ±0.03 eV)

| reaction | type | reaction enthalpy (eV) |
| --- | --- | --- |
| COC(=O)CC(C=O)CN + hydrogen cyanide, C#N -> COC(=O)CC(CN)C(O)C#N | addition of hydrogen cyanide to the carbonyl group | -0.683 |
| COC(=O)CC(C=O)CN + water, O -> COC(=O)CC(CN)C(O)O | hydration of the carbonyl group | -0.450 |